## Calculated torsional profiles (isolated molecules, the rest relaxed at each angle, atoms numbered as in the SMILES, hydrogens last, machine-learned potential, ±0.1 kcal/mol)

### FC(F)(F)c1ccc([C@@H]2CS2)cc1

F1-C2-C5-C6 angle (degrees): relative energy (kcal/mol)
0: 0.1
60: 0.0
120: 0.1
180: 0.0
240: 0.1
300: 0.0

### Cc1ccc([C@@H](O)Cl)cc1

C4-C5-C6-O7 angle (degrees): relative energy (kcal/mol)
0: 0.3
60: 1.7
120: 0.4
180: 0.3
240: 1.7
300: 0.4

### CCC1=C[C@@H](CC#N)C1

C1-C2-C3-C4 angle (degrees): relative energy (kcal/mol)
0: 0.0
60: 2.1
120: 0.4
180: 2.1
240: 0.4
300: 2.0

### CO[C@@H]1C=CC1

C1-O2-C3-C4 angle (degrees): relative energy (kcal/mol)
0: 3.3
60: 1.2
120: 5.0
180: 0.0
240: 2.2
300: 0.7

### O[C@@H]1C=COC1

H7-O1-C2-C3 angle (degrees): relative energy (kcal/mol)
0: 0.8
60: 0.4
120: 3.5
180: 2.0
240: 2.4
300: 1.3

### NC(=O)[C@@H]1CC(=O)N1

N1-C2-C4-C5 angle (degrees): relative energy (kcal/mol)
0: 4.1
60: 0.9
120: 1.0
180: 3.5
240: 2.3
300: 1.9